**Computed bonds broken and formed (isolated molecules, 298.15 K, bond dissociation enthalpies in kJ/mol, ±2 kJ/mol)**

c1nnc2scnc2n1 + Cl (hydrogen chloride) → Clc1nnc2scnc2n1 + [H][H] (hydrogen)
Broken: C-H in c1nnc2scnc2n1 464.0, Cl-H in Cl (hydrogen chloride) 431.1
Formed: C-Cl in Clc1nnc2scnc2n1 390.4, H-H in [H][H] (hydrogen) 435.4
ΔH = 895.1 - 825.8 = 69.3 kJ/mol